Tautomeric equilibria (computed, isolated molecules, 298.15 K, machine-learned potential, ±1.9 kJ/mol)

tautomer A: tautomer B; ΔH (A to B) (kJ/mol); ΔG (A to B) (kJ/mol)
- N=C(O)c1cnc(CN)[nH]1: NCc1nc(C(N)=O)c[nH]1; -61; -63
- N=C(O)c1c[nH]c(CN)n1: NCc1nc(C(N)=O)c[nH]1; -53; -55
- NCc1ncc(C(N)=O)[nH]1: NCc1nc(C(N)=O)c[nH]1; -8; -6
- N=C(O)C1C=NC(CN)=N1: NCc1nc(C(N)=O)c[nH]1; -142; -142
- [N-]=[N+]=NC(O)=Cc1ccc(Cl)cc1: [N-]=[N+]=NC(=O)Cc1ccc(Cl)cc1; -68; -69
- Cc1cccc(NC(O)=Cc2ccccc2)c1: Cc1cccc(NC(=O)Cc2ccccc2)c1; -88; -89
- Cc1cccc(N=C(O)Cc2ccccc2)c1: Cc1cccc(NC(=O)Cc2ccccc2)c1; -48; -49